Computed positions (Å), relaxed molecules. Atoms in no particular order

atom  x (Å)   y (Å)   z (Å)
O1    1.161   -0.716  2.443
C2    0.010   -1.300  2.000
H3    1.385   -1.091  3.297
C4    -0.430  -0.796  0.711
H5    1.145   0.619   0.383
C6    -0.208  1.878   -3.115
C7    -0.652  -2.243  2.682
H8    -1.557  -2.666  2.275
C9    0.463   1.535   -1.822
H10   -0.283  0.987   -3.734
H11   -1.336  -1.215  0.297
H12   -0.302  -2.602  3.640
H13   -1.220  2.229   -2.917
O14   1.474   2.016   -1.396
C15   0.237   0.147   0.047
H16   0.363   2.645   -3.624
O17   -0.251  0.572   -1.170

Bonds of each atom but hydrogen, with their lengths:
O1: C2 1.365, H3 0.959
C2: O1 1.365, C4 1.452, C7 1.339
C4: C2 1.452, H11 1.081, C15 1.332
C6: C9 1.497, H10 1.088, H13 1.089, H16 1.083
C7: C2 1.339, H8 1.079, H12 1.081
C9: C6 1.497, O14 1.198, O17 1.365
O14: C9 1.198
C15: C4 1.332, H5 1.077, O17 1.378
O17: C9 1.365, C15 1.378

Double bonds: C2=C7, C4=C15, C9=O14

C4=C15 E: C2 and O17 on opposite sides

SMILES: C=C(O)/C=C/OC(C)=O

Atoms in the order of the SMILES: C7, C2, O1, C4, C15, O17, C9, C6, O14


atom  x (Å)   y (Å)   z (Å)
C1    -0.533  2.203   -1.207
H2    -0.927  -0.162  2.317
H3    -1.490  -0.315  -1.828
H4    -2.396  0.669   0.189
C5    -0.310  -0.824  1.722
C6    0.765   1.673   -0.672
C7    -0.483  -2.201  1.817
H8    2.174   -0.736  -0.573
H9    -0.823  3.048   -0.570
C10   0.645   -0.285  0.864
H11   0.056   1.715   1.354
H12   -1.231  -2.604  2.484
C13   1.432   -1.148  0.099
Si14  -1.952  0.930   -1.194
O15   1.729   1.603   -1.410
C16   0.301   -3.053  1.049
C17   0.827   1.216   0.766
H18   1.874   -3.180  -0.407
H19   -3.056  1.530   -1.959
H20   1.804   1.503   1.155
H21   0.547   2.443   -2.759
O22   -0.382  2.622   -2.547
H23   0.167   -4.123  1.119
C24   1.259   -2.523  0.192

Bonds of each atom but hydrogen, with their lengths:
C1: C6 1.501, H9 1.097, Si14 1.906, O22 1.412
C5: H2 1.083, C7 1.391, C10 1.392
C6: C1 1.501, O15 1.216, C17 1.510
C7: C5 1.391, H12 1.080, C16 1.389
C10: C5 1.392, C13 1.396, C17 1.515
C13: H8 1.083, C10 1.396, C24 1.389
Si14: C1 1.906, H3 1.472, H4 1.476, H19 1.471
O15: C6 1.216
C16: C7 1.389, H23 1.081, C24 1.390
C17: C6 1.510, C10 1.515, H11 1.090, H20 1.090
O22: C1 1.412, H21 0.970
C24: C13 1.389, C16 1.390, H18 1.081

Double bond: C6=O15
Aromatic bonds: C5:C7, C5:C10, C7:C16, C10:C13, C13:C24, C16:C24

C1 [C@@H]: H9, O22, Si14 clockwise seen from C6

SMILES: O=C(Cc1ccccc1)[C@@H](O)[SiH3]

Atoms in the order of the SMILES: O15, C6, C17, C10, C13, C24, C16, C7, C5, C1, O22, Si14


atom  x (Å)   y (Å)   z (Å)
H1    -1.825  0.227   -0.688
C2    -0.277  0.261   0.815
C3    0.221   -1.733  -1.908
C4    -1.230  0.834   -0.021
C5    0.338   2.435   1.637
C6    0.511   1.059   1.643
H7    -0.749  4.094   0.809
H8    1.642   -0.312  -1.168
H9    0.949   3.048   2.284
H10   -2.133  2.662   -0.660
N11   -0.842  -1.984  -1.256
H12   -0.715  -2.948  0.561
C13   -0.616  3.023   0.811
H14   0.114   -1.787  -2.990
C15   -0.921  -1.951  0.180
C16   1.615   -1.377  -1.426
H17   1.241   0.586   2.285
O18   2.098   -2.185  -0.377
H19   -1.939  -1.671  0.446
C20   -1.393  2.219   -0.010
H21   2.292   -1.526  -2.264
O22   -0.027  -1.086  0.879
H23   1.649   -1.890  0.421

Bonds of each atom but hydrogen, with their lengths:
C2: C4 1.391, C6 1.394, O22 1.371
C3: N11 1.272, H14 1.089, C16 1.517
C4: H1 1.080, C2 1.391, C20 1.395
C5: C6 1.387, H9 1.081, C13 1.392
C6: C2 1.394, C5 1.387, H17 1.081
N11: C3 1.272, C15 1.439
C13: C5 1.392, H7 1.079, C20 1.387
C15: N11 1.439, H12 1.087, H19 1.089, O22 1.427
C16: C3 1.517, H8 1.096, O18 1.409, H21 1.088
O18: C16 1.409, H23 0.962
C20: C4 1.395, H10 1.080, C13 1.387
O22: C2 1.371, C15 1.427

Double bond: C3=N11
Aromatic bonds: C2:C4, C2:C6, C4:C20, C5:C6, C5:C13, C13:C20

C3=N11 Z: C16 and C15 on the same side

SMILES: OC/C=N\COc1ccccc1

Atoms in the order of the SMILES: O18, C16, C3, N11, C15, O22, C2, C4, C20, C13, C5, C6


atom  x (Å)   y (Å)   z (Å)
C1    0.924   -0.089  -0.326
C2    -2.708  -0.307  -0.913
N3    3.612   2.179   0.252
C4    1.666   -0.765  0.786
H5    2.641   -1.166  0.564
H6    -3.220  -0.479  1.254
C7    -0.534  -0.189  -0.421
C8    -2.543  -0.381  0.428
H9    1.080   -1.301  1.516
H10   -1.125  -0.094  -2.508
H11   -3.644  -0.339  -1.441
C12   -1.394  -0.181  -1.471
H13   0.831   1.161   1.507
C14   1.527   0.737   0.799
O15   -1.218  -0.311  0.750
C16   2.678   1.544   0.505
H17   1.427   -0.019  -1.279

Bonds of each atom but hydrogen, with their lengths:
C1: C4 1.498, C7 1.465, C14 1.520, H17 1.080
C2: C8 1.353, H11 1.075, C12 1.433
N3: C16 1.157
C4: C1 1.498, H5 1.077, H9 1.079, C14 1.508
C7: C1 1.465, C12 1.357, O15 1.362
C8: C2 1.353, H6 1.072, O15 1.365
C12: C2 1.433, C7 1.357, H10 1.075
C14: C1 1.520, C4 1.508, H13 1.080, C16 1.436
O15: C7 1.362, C8 1.365
C16: N3 1.157, C14 1.436

Triple bond: N3#C16
Aromatic bonds: C2:C8, C2:C12, C7:C12, C7:O15, C8:O15

SMILES: N#C[C@@H]1C[C@H]1c1ccco1

Atoms in the order of the SMILES: N3, C16, C14, C4, C1, C7, C12, C2, C8, O15


atom  x (Å)   y (Å)   z (Å)
H1    0.231   -2.032  -0.084
C2    0.554   1.328   -0.134
C3    -0.021  -0.992  -0.246
C4    3.287   -0.602  -0.149
C5    2.232   -0.366  0.646
C6    -1.598  0.667   -0.986
C7    -0.680  1.666   -0.659
H8    4.250   -0.860  0.271
H9    3.204   -0.539  -1.225
H10   3.351   -0.714  2.469
H11   -0.954  2.698   -0.830
C12   2.365   -0.455  2.101
H13   -3.323  -0.568  -2.613
H14   0.376   0.015   2.635
C15   0.906   -0.010  0.074
C16   -3.723  0.105   -1.853
O17   -2.782  1.098   -1.501
H18   -4.581  0.634   -2.254
H19   -4.030  -0.475  -0.981
H20   -1.962  -1.459  -1.021
C21   -1.270  -0.669  -0.778
C22   1.370   -0.245  2.970
H23   1.261   2.107   0.117
H24   1.538   -0.328  4.034

Bonds of each atom but hydrogen, with their lengths:
C2: C7 1.383, C15 1.399, H23 1.082
C3: H1 1.082, C15 1.388, C21 1.395
C4: C5 1.342, H8 1.082, H9 1.081
C5: C4 1.342, C12 1.464, C15 1.487
C6: C7 1.396, O17 1.361, C21 1.391
C7: C2 1.383, C6 1.396, H11 1.081
C12: C5 1.464, H10 1.084, C22 1.338
C15: C2 1.399, C3 1.388, C5 1.487
C16: H13 1.091, O17 1.413, H18 1.085, H19 1.091
O17: C6 1.361, C16 1.413
C21: C3 1.395, C6 1.391, H20 1.078
C22: C12 1.338, H14 1.081, H24 1.080

Double bonds: C4=C5, C12=C22
Aromatic bonds: C2:C7, C2:C15, C3:C15, C3:C21, C6:C7, C6:C21

SMILES: C=CC(=C)c1ccc(OC)cc1

Atoms in the order of the SMILES: C22, C12, C5, C4, C15, C2, C7, C6, O17, C16, C21, C3


atom  x (Å)   y (Å)   z (Å)
O1    1.639   1.717   -0.495
C2    1.876   0.272   -0.516
H3    -3.745  -1.446  1.903
H4    1.417   -0.263  2.629
H5    -3.522  0.763   -0.267
C6    -1.162  -1.359  1.072
C7    1.001   -0.174  1.626
F8    -0.557  1.704   -0.856
C9    0.157   -1.361  1.292
H10   0.693   -2.301  1.234
H11   -1.652  0.752   1.347
C12   3.068   -0.010  -1.363
C13   -3.239  -0.193  0.146
O14   2.155   -0.106  0.774
H15   0.448   0.762   1.568
F16   0.761   1.807   -2.544
F17   0.612   3.482   -1.193
C18   0.641   2.162   -1.258
H19   -3.325  -1.029  -0.532
H20   3.870   -0.915  -3.084
H21   2.049   -1.110  -2.838
C22   2.993   -0.717  -2.486
C23   -2.078  -0.210  1.112
H24   4.002   0.394   -0.997
H25   -1.635  -2.312  0.848
H26   -3.949  0.341   2.181
H27   0.973   -0.210  -0.901
C28   -3.490  -0.442  1.600

Bonds of each atom but hydrogen, with their lengths:
O1: C2 1.464, C18 1.333
C2: O1 1.464, C12 1.489, O14 1.373, H27 1.094
C6: C9 1.337, C23 1.470, H25 1.087
C7: H4 1.089, C9 1.494, O14 1.436, H15 1.089
F8: C18 1.344
C9: C6 1.337, C7 1.494, H10 1.084
C12: C2 1.489, C22 1.329, H24 1.081
C13: H5 1.079, H19 1.080, C23 1.510, C28 1.496
O14: C2 1.373, C7 1.436
F16: C18 1.339
F17: C18 1.322
C18: O1 1.333, F8 1.344, F16 1.339, F17 1.322
C22: C12 1.329, H20 1.080, H21 1.081
C23: C6 1.470, H11 1.078, C13 1.510, C28 1.512
C28: H3 1.079, C13 1.496, C23 1.512, H26 1.078

Double bonds: C6=C9, C12=C22

C2 [C@@H]: H27, O14, O1 clockwise seen from C12
C9=C6 Z: C7 and C23 on the same side

SMILES: C=C[C@@H](OC/C=C\C1CC1)OC(F)(F)F

Atoms in the order of the SMILES: C22, C12, C2, O14, C7, C9, C6, C23, C13, C28, O1, C18, F8, F17, F16